# Heats of reaction, calculated (isolated molecules, 298.15 K, machine-learned potential, ±3 kJ/mol)

reaction: type; ΔH (kJ/mol); Gibbs energy of reaction (kJ/mol); log10 K
C=CCCCC(=O)OC + Br → COC(=O)CCCC(C)Br: addition of hydrogen bromide to the C=C bond; -84; -38; 6.7
C=CCCCC(=O)OC + BrBr → COC(=O)CCCC(Br)CBr: addition of bromine to the C=C bond; -123; -75; 13.2